Computed positions (Å) and forces (eV/Å, ±0.009), distorted molecules. Atoms in the order of the SMILES, hydrogens last

# N=C(CN)OCc1ccccc1

Energy above the relaxed shape: 0.257 eV

N1: at (-1.917, -0.316, 0.922); force (-0.002, -0.038, 0.016)
C2: at (-1.143, -1.284, 0.663); force (0.016, -0.136, -0.056)
C3: at (-1.505, -2.579, -0.023); force (-0.017, -0.014, -0.007)
N4: at (-2.949, -2.721, -0.129); force (0.005, -0.006, -0.038)
O5: at (0.167, -1.285, 0.974); force (-0.353, 0.709, 0.533)
C6: at (0.634, -0.028, 1.577); force (4.624, -2.336, -3.476)
C7: at (1.079, 0.904, 0.441); force (-0.712, 0.044, 0.785)
C8: at (2.275, 0.724, -0.253); force (-0.027, -0.215, 0.202)
C9: at (2.643, 1.599, -1.267); force (-0.058, -0.010, 0.009)
C10: at (1.815, 2.668, -1.593); force (-0.018, 0.048, -0.012)
C11: at (0.622, 2.856, -0.903); force (-0.016, 0.022, -0.048)
C12: at (0.253, 1.974, 0.107); force (0.045, 0.090, -0.090)
H13: at (-2.843, -0.567, 0.582); force (-0.001, 0.013, -0.006)
H14: at (-1.002, -3.392, 0.508); force (-0.009, 0.015, -0.007)
H15: at (-1.078, -2.544, -1.025); force (0.000, -0.007, -0.002)
H16: at (-3.187, -3.385, -0.850); force (-0.009, 0.006, 0.001)
H17: at (-3.339, -3.068, 0.736); force (-0.004, -0.009, 0.022)
H18: at (-0.041, 0.371, 2.196); force (-2.530, 1.380, 2.194)
H19: at (1.571, -0.380, 2.082); force (-0.975, 0.455, -0.026)
H20: at (2.920, -0.106, 0.006); force (0.011, 0.004, 0.003)
H21: at (3.573, 1.451, -1.798); force (0.001, -0.007, 0.008)
H22: at (2.101, 3.354, -2.379); force (-0.005, -0.013, 0.015)
H23: at (-0.023, 3.686, -1.156); force (0.009, -0.003, -0.004)
H24: at (-0.684, 2.098, 0.632); force (0.022, 0.007, -0.016)

Bond to hydrogen, length, relaxed length, force on H away from its neighbour:
N1–H13 1.018 1.018 0.000
C3–H14 1.094 1.094 -0.019
C3–H15 1.090 1.090 0.002
N4–H16 1.009 1.009 -0.003
N4–H17 1.010 1.010 0.023
C6–H18 0.999 1.087 3.620
C6–H19 1.121 1.088 -0.969
C8–H20 1.083 1.083 0.004
C9–H21 1.081 1.081 -0.002
C10–H22 1.082 1.082 -0.020
C11–H23 1.081 1.081 -0.007
C12–H24 1.081 1.081 -0.026

# C=C(C)[C@H]1NC(=O)[C@@H]1OC

Energy above the relaxed shape: 6.711 eV

C1: at (1.189, -2.363, -0.709); force (-6.147, 4.012, -5.195)
C2: at (0.035, -1.423, -0.977); force (7.199, -4.447, 9.174)
C3: at (-0.691, -1.226, -2.091); force (10.272, 3.920, -5.500)
C4: at (-0.391, -0.751, 0.298); force (-0.054, 3.481, -0.184)
N5: at (0.209, -0.867, 1.605); force (0.383, -2.449, 2.606)
C6: at (0.531, 0.500, 1.885); force (-5.700, -7.937, -12.005)
O7: at (1.032, 0.977, 2.718); force (6.043, 6.458, 11.326)
C8: at (0.080, 0.925, 0.428); force (6.362, -12.345, 3.523)
O9: at (-0.777, 1.719, 0.349); force (-12.409, 6.681, -1.232)
C10: at (-0.395, 2.959, 0.580); force (-2.356, 6.121, -6.326)
H11: at (1.550, -2.489, 0.213); force (1.339, -0.264, 3.219)
H12: at (1.497, -2.929, -1.554); force (0.539, -0.482, -0.342)
H13: at (-0.654, -0.207, -2.476); force (0.107, 0.725, 0.505)
H14: at (-1.556, -1.411, -2.144); force (-12.105, -3.349, -0.192)
H15: at (-0.104, -1.673, -2.886); force (-0.489, -0.729, -0.576)
H16: at (-1.460, -0.680, 0.381); force (-0.793, -0.180, -0.216)
H17: at (0.112, -1.709, 2.337); force (0.321, 2.536, -2.379)
H18: at (0.878, 1.090, -0.150); force (3.711, 0.502, -2.577)
H19: at (0.292, 3.264, -0.361); force (-1.016, -0.080, 2.380)
H20: at (-0.029, 3.132, 1.462); force (3.139, 0.402, 4.884)
H21: at (-1.292, 3.809, 0.650); force (1.655, -2.574, -0.894)

Bond to hydrogen, length, relaxed length, force on H away from its neighbour:
C1–H11 0.998 1.081 3.491
C1–H12 1.063 1.081 0.685
C3–H13 1.090 1.092 0.503
C3–H14 0.886 1.092 12.527
C3–H15 1.085 1.087 0.458
C4–H16 1.075 1.092 0.760
N5–H17 1.120 1.006 -3.489
C8–H18 0.999 1.096 4.538
C10–H19 1.204 1.094 -2.459
C10–H20 0.970 1.090 5.694
C10–H21 1.238 1.086 -3.018